## Isomers (calculated, isolated molecules, 298.15 K, ±0.2 kcal/mol)

### C12H21N

| isomer | ΔH relative to the lowest isomer listed (kcal/mol) |
| --- | --- |
| C1C[C@@H]2C[C@@H]3CCCN[C@H]3C[C@@H]2C1 | 0.0 |
| C1C[C@@H]2C[C@@H]3NCCC[C@H]3C[C@@H]2C1 | 0.6 |
| C1C[C@@H]2C[C@@H]3CCCN[C@@H]3C[C@H]2C1 | 2.3 |
| C1C[C@@H]2C[C@@H]3CCCN[C@@H]3C[C@@H]2C1 | 2.3 |

### C10H10Cl2O

| isomer | ΔH relative to the lowest isomer listed (kcal/mol) |
| --- | --- |
| ClC/C=C/OCc1ccc(Cl)cc1 | 0.0 |
| ClC/C=C\OCc1ccc(Cl)cc1 | 0.3 |